A relaxed molecule, calculated positions (Å). Atoms in the order of the SMILES, hydrogens last

atom x y z
O1 -2.883 1.158 0.004
C2 -2.746 -0.026 -0.166
O3 -3.760 -0.882 -0.329
C4 -1.419 -0.731 -0.222
N5 -0.383 0.250 -0.039
C6 0.907 -0.133 0.027
O7 1.242 -1.311 -0.077
N8 1.817 0.882 0.218
C9 3.216 0.741 0.324
O10 3.902 1.711 0.486
O11 3.667 -0.496 0.231
H12 -4.576 -0.367 -0.284
H13 -1.329 -1.243 -1.180
H14 -1.387 -1.499 0.552
H15 -0.676 1.206 0.075
H16 1.509 1.836 0.287
H17 2.898 -1.098 0.096

Bonds of each atom but hydrogen, with their lengths:
O1: C2 1.204
C2: O1 1.204, O3 1.337, C4 1.504
O3: C2 1.337, H12 0.966
C4: C2 1.504, N5 1.438, H13 1.090, H14 1.091
N5: C4 1.438, C6 1.347, H15 1.006
C6: N5 1.347, O7 1.229, N8 1.377
O7: C6 1.229
N8: C6 1.377, C9 1.410, H16 1.005
C9: N8 1.410, O10 1.199, O11 1.320
O10: C9 1.199
O11: C9 1.320, H17 0.986

Double bonds: O1=C2, C6=O7, C9=O10

SMILES: O=C(O)CNC(=O)NC(=O)O